Distorted molecules: computed positions (Å) and forces (eV/Å, ±0.009); atoms in the order of the SMILES, hydrogens last

# CC(=O)C1=CCC[C@@H]1C(C)(C)C

Energy above the relaxed shape: 0.25 eV

atom x y z Fx Fy Fz
C1 1.50 -2.96 1.19 -0.01 0.01 0.00
C2 1.58 -1.49 0.87 -0.02 0.04 0.00
O3 2.64 -0.96 0.61 0.03 0.00 0.00
C4 0.34 -0.69 0.94 -0.19 0.19 0.09
C5 -0.78 -1.07 1.58 0.06 0.31 -0.09
C6 -1.78 0.04 1.68 -0.20 0.62 -0.37
C7 -1.00 1.33 1.24 3.30 -4.03 3.14
C8 0.24 0.74 0.45 -0.53 0.50 -0.23
C9 0.03 0.87 -1.09 0.15 -0.07 -0.06
C10 -1.34 0.33 -1.52 0.01 -0.04 -0.02
C11 0.13 2.35 -1.47 -0.03 0.01 -0.01
C12 1.11 0.10 -1.85 -0.03 -0.01 -0.02
H13 0.78 -3.46 0.54 -0.01 -0.01 -0.01
H14 1.17 -3.11 2.22 0.00 0.00 0.01
H15 2.48 -3.41 1.06 0.01 0.00 0.00
H16 -0.94 -2.05 2.00 -0.03 0.03 0.03
H17 -2.20 0.12 2.68 0.00 0.03 0.01
H18 -2.62 -0.14 1.00 -0.08 -0.13 0.04
H19 -0.56 1.74 2.19 -0.51 0.06 -0.79
H20 -1.54 2.02 0.76 -1.92 2.40 -1.74
H21 1.16 1.28 0.68 -0.01 0.03 0.02
H22 -1.47 -0.71 -1.22 0.00 0.02 0.00
H23 -2.16 0.92 -1.11 -0.01 0.00 0.00
H24 -1.42 0.37 -2.61 0.00 0.00 0.02
H25 1.12 2.73 -1.22 0.01 0.00 0.00
H26 -0.03 2.47 -2.54 0.00 0.00 0.01
H27 -0.61 2.95 -0.95 0.02 -0.01 -0.01
H28 2.11 0.39 -1.52 0.00 0.01 0.00
H29 1.01 0.31 -2.92 0.01 0.00 -0.01
H30 1.01 -0.97 -1.71 0.00 0.02 0.00

# NC[C@@H]1C(=O)N[C@H]1CF

Energy above the relaxed shape: 10.09 eV

atom x y z Fx Fy Fz
N1 -1.93 -0.28 -0.89 -3.19 3.77 -4.95
C2 -1.20 1.07 -0.58 -3.62 -1.02 3.62
C3 0.08 0.67 -0.21 5.23 -1.44 1.44
C4 0.84 -0.61 -1.44 -2.44 -4.67 40.78
O5 0.86 -0.36 -2.37 1.44 7.79 -40.89
N6 1.14 -1.33 -0.35 0.12 -0.98 1.60
C7 0.45 -0.38 0.78 -0.53 -4.53 0.12
C8 1.28 -0.32 2.11 -2.31 18.67 -13.37
F9 0.54 0.55 2.84 -0.66 0.31 1.47
H10 -1.65 -0.39 -2.08 -1.32 0.15 4.20
H11 -3.09 0.15 -0.99 4.00 -1.98 0.15
H12 -1.77 1.66 0.29 0.62 -1.49 -1.49
H13 -1.00 1.82 -1.25 -0.61 1.30 -2.58
H14 0.78 1.44 0.00 0.63 1.34 -0.48
H15 1.22 -2.34 -0.44 0.13 0.18 0.46
H16 -0.43 -0.92 1.11 -0.60 -0.32 -0.23
H17 2.22 0.34 1.71 -1.45 -1.74 1.41
H18 1.51 -1.01 2.52 4.56 -15.35 8.74

# OC(O)(Cl)Cc1ccc(F)cc1

Energy above the relaxed shape: 2.15 eV

atom x y z Fx Fy Fz
O1 -0.24 -2.20 2.78 -0.86 1.34 -1.21
C2 -0.32 -0.99 1.97 3.30 -2.52 0.71
O3 0.86 -0.33 2.31 -0.13 2.21 -0.46
Cl4 -1.71 -0.04 2.31 -1.11 0.60 0.31
C5 -0.22 -1.41 0.51 -2.22 -2.36 1.45
C6 -0.06 -0.40 -0.44 0.57 4.83 -2.73
C7 -1.12 0.38 -0.98 -3.16 -7.89 6.11
C8 -0.99 1.34 -1.77 -1.39 8.34 -7.22
C9 0.23 1.80 -2.16 4.68 -1.88 2.52
F10 0.48 2.83 -2.91 -0.72 1.16 -1.13
C11 1.44 1.20 -1.57 -4.43 0.60 -1.41
C12 1.24 0.10 -0.80 -4.55 0.55 -0.40
H13 -0.14 -1.92 3.69 -0.01 0.12 -0.19
H14 0.87 0.55 1.84 -0.02 -1.48 0.77
H15 -1.10 -2.02 0.33 -0.64 0.07 -0.22
H16 0.53 -2.11 0.32 1.57 -1.02 0.78
H17 -2.19 0.05 -0.67 1.87 0.52 -0.55
H18 -1.83 1.96 -2.33 1.24 -1.60 1.56
H19 2.37 1.54 -1.84 1.91 0.79 -0.52
H20 1.98 -0.42 -0.42 4.10 -2.39 1.84

# CC(=O)O[C@@H]1C(=O)NC(=O)[C@@H]1[Si](C)(C)C

Energy above the relaxed shape: 1.13 eV

atom x y z Fx Fy Fz
C1 -0.78 3.50 0.64 0.30 -0.34 0.20
C2 -1.35 2.12 0.69 0.67 -1.01 0.22
O3 -2.47 1.81 0.37 2.03 -0.20 0.78
O4 -0.26 1.06 1.26 -2.78 6.32 -2.58
C5 -0.93 -0.08 1.39 0.39 -2.98 0.97
C6 -0.14 -0.68 2.54 -0.60 -1.33 0.41
O7 0.20 -0.13 3.56 0.04 0.00 -0.03
N8 0.08 -1.99 2.21 0.16 -0.13 0.08
C9 -0.32 -2.33 0.92 -0.06 0.06 0.03
O10 -0.26 -3.45 0.47 0.03 -0.15 -0.03
C11 -0.77 -1.07 0.23 -0.15 -0.31 -0.03
Si12 0.53 -0.63 -1.11 -0.03 -0.03 0.21
C13 2.18 -0.44 -0.28 0.03 0.02 -0.05
C14 0.03 0.94 -2.00 -0.02 0.02 -0.03
C15 0.54 -2.04 -2.33 0.03 0.02 -0.02
H16 -1.39 4.13 -0.01 -0.05 -0.06 -0.03
H17 0.25 3.48 0.31 0.01 -0.04 0.02
H18 -0.79 3.91 1.65 0.01 -0.04 0.02
H19 -1.98 -0.01 1.69 -0.04 0.34 -0.04
H20 0.51 -2.66 2.84 0.05 -0.03 -0.04
H21 -1.71 -1.26 -0.29 -0.01 -0.08 -0.02
H22 2.16 0.33 0.49 -0.02 -0.01 -0.01
H23 2.94 -0.15 -1.01 0.03 -0.02 -0.02
H24 2.50 -1.37 0.18 0.00 -0.01 0.00
H25 -1.05 0.99 -2.17 0.01 -0.01 -0.02
H26 0.52 0.97 -2.97 -0.01 0.02 0.00
H27 0.32 1.83 -1.45 0.01 0.00 0.01
H28 -0.44 -2.14 -2.81 -0.02 -0.01 -0.01
H29 0.77 -2.98 -1.84 -0.01 0.00 0.01
H30 1.28 -1.85 -3.11 0.01 0.00 -0.01

# COC(=O)[C@@H]1C(=O)NC(=O)[C@@H]1CCl

Energy above the relaxed shape: 0.71 eV

atom x y z Fx Fy Fz
C1 2.34 -1.66 -1.67 0.01 -0.01 -0.03
O2 1.06 -1.01 -1.66 0.00 0.00 0.00
C3 0.80 -0.33 -0.54 -0.01 0.02 0.02
O4 1.54 -0.24 0.40 0.00 -0.02 -0.03
C5 -0.55 0.36 -0.61 0.00 -0.04 0.01
C6 -0.26 1.86 -0.68 -0.03 0.04 0.05
O7 0.22 2.46 -1.60 0.00 -0.02 0.00
N8 -0.64 2.41 0.53 0.03 0.06 0.01
C9 -1.22 1.51 1.41 -0.07 -0.01 -0.11
O10 -1.55 1.76 2.54 0.02 0.02 -0.01
C11 -1.39 0.20 0.67 0.10 0.74 0.33
C12 -1.10 -0.98 1.58 0.79 4.99 3.08
Cl13 -1.30 -2.32 0.80 -0.97 -6.79 -3.87
H14 2.38 -2.39 -0.87 0.00 0.00 0.01
H15 2.41 -2.14 -2.64 0.00 0.01 0.01
H16 3.13 -0.93 -1.54 0.00 0.00 0.00
H17 -1.07 0.05 -1.51 0.01 0.01 -0.02
H18 -0.47 3.37 0.76 0.01 -0.02 -0.02
H19 -2.44 0.15 0.38 -0.02 -0.05 0.01
H20 -1.79 -0.97 2.42 0.12 0.54 0.26
H21 -0.08 -0.96 1.94 0.00 0.55 0.31

# C=C(/C=C/c1ccc(F)cc1)c1ccc(F)cc1

Energy above the relaxed shape: 2.47 eV

atom x y z Fx Fy Fz
C1 3.17 -0.51 0.70 4.79 -1.72 2.02
C2 2.04 -0.16 0.15 -2.46 -0.99 2.36
C3 0.79 -0.65 0.85 3.23 -2.04 0.67
C4 -0.41 -0.38 0.47 -3.37 3.26 -1.33
C5 -1.69 -0.76 1.06 -0.82 -2.29 1.96
C6 -2.94 -0.43 0.51 1.84 -2.08 2.64
C7 -4.12 -0.92 1.01 0.02 -0.41 0.58
C8 -4.09 -1.77 2.11 3.36 1.92 -0.87
F9 -5.20 -2.05 2.63 -3.75 -1.58 1.76
C10 -2.90 -2.10 2.81 -1.85 -0.18 -1.50
C11 -1.76 -1.65 2.23 2.89 0.78 -0.62
C12 1.95 0.74 -0.95 -0.75 0.61 -3.48
C13 1.26 0.31 -2.17 3.33 4.66 2.88
C14 1.24 1.16 -3.26 -2.40 -2.94 -1.48
C15 1.75 2.39 -3.21 3.85 0.80 6.29
F16 1.77 3.16 -4.17 -0.52 3.12 -4.50
C17 2.53 2.87 -2.02 -2.61 -3.42 -0.96
C18 2.58 2.01 -0.92 -2.04 -1.14 -3.37
H19 4.19 -0.22 0.30 -1.56 -0.12 0.23
H20 3.34 -1.22 1.63 -1.11 1.55 -1.93
H21 0.94 -1.43 1.64 0.18 0.91 -0.79
H22 -0.51 0.48 -0.25 0.03 -1.20 0.31
H23 -2.97 0.20 -0.25 -0.11 2.59 -3.31
H24 -5.04 -0.59 0.58 -0.40 -0.15 0.05
H25 -2.98 -2.80 3.63 0.33 0.24 0.14
H26 -0.78 -1.97 2.71 -1.14 0.49 -0.68
H27 0.84 -0.59 -2.18 -1.73 -3.62 -0.19
H28 0.69 0.78 -4.16 0.81 0.80 0.82
H29 2.90 3.85 -1.92 0.49 1.26 -0.40
H30 2.99 2.32 -0.05 1.49 0.91 2.70

# NC[C@@H]1N[C@@H]1c1ccc(F)cc1

Energy above the relaxed shape: 4.18 eV

atom x y z Fx Fy Fz
N1 -2.18 -0.87 1.24 -1.17 -1.68 2.28
C2 -1.44 -1.80 0.42 4.43 3.78 -0.66
C3 -1.36 -1.14 -0.94 -7.28 -2.37 -2.85
N4 -0.31 -1.47 -1.90 -1.58 0.03 -3.47
C5 -0.68 -0.05 -1.52 3.83 -2.11 2.25
C6 0.31 0.51 -0.66 5.87 3.24 4.55
C7 0.19 1.83 -0.10 0.81 -0.07 1.07
C8 1.18 2.45 0.90 -3.35 -3.00 -4.74
C9 2.30 1.62 1.05 -1.68 7.64 4.03
F10 3.12 2.30 1.95 0.85 -1.28 -0.50
C11 2.53 0.40 0.64 1.21 0.10 0.23
C12 1.60 -0.10 -0.17 -3.73 -2.33 -3.42
H13 -2.24 -1.26 2.20 -0.27 0.27 -0.84
H14 -1.81 0.04 1.41 0.77 0.16 -0.73
H15 -0.29 -1.89 0.68 -1.93 -0.14 0.09
H16 -1.81 -2.78 0.34 -0.99 -1.08 0.05
H17 -2.62 -1.02 -1.45 3.47 -0.90 1.53
H18 -0.72 -1.65 -2.96 1.10 0.46 3.67
H19 -0.92 0.62 -2.23 -2.16 1.96 -2.61
H20 -0.70 2.40 -0.36 0.32 0.03 0.17
H21 0.83 3.47 1.14 1.36 -0.87 0.54
H22 3.50 0.08 0.95 0.24 -1.26 -0.25
H23 1.80 -1.08 -0.54 -0.13 -0.58 -0.39